## Computed conformers (gas phase, atoms numbered as in the SMILES, hydrogens last, from a machine-learned potential, ±0.004 eV)

### Cc1nncc([C@@H](O)Cl)n1

conformer	shape	relative energy (eV)
1	C5-C6-C7-O8 161°; C6-C7-O8-H16 28°; hydrogen bond O8-H···N10 2.09 Å	0.000
2	C5-C6-C7-O8 -34°; C6-C7-O8-H16 180°	0.100

### CC(C)(C)[C@@H](Sc1nnnc2c1OCC2)C(F)F

conformer	shape	relative energy (eV)
1	C1-C2-C5-S6 -58°; C2-C5-S6-C7 -107°; C5-S6-C7-N8 1°; C2-C5-C16-F17 169°	0.000
2	C1-C2-C5-S6 -59°; C2-C5-S6-C7 -107°; C5-S6-C7-N8 1°; C2-C5-C16-F17 169°	0.002
3	C1-C2-C5-S6 -174°; C2-C5-S6-C7 -125°; C5-S6-C7-N8 7°; C2-C5-C16-F17 175°	0.005
4	C1-C2-C5-S6 71°; C2-C5-S6-C7 -150°; C5-S6-C7-N8 -4°; C2-C5-C16-F17 -47°	0.017
5	C1-C2-C5-S6 172°; C2-C5-S6-C7 -112°; C5-S6-C7-N8 7°; C2-C5-C16-F17 53°	0.081

### COC(=O)c1ccc(C(=O)O)nn1

conformer	shape	relative energy (eV)
1	C1-O2-C3-O4 0°; O2-C3-C5-C6 179°; C7-C8-C9-O10 0°; C8-C9-O11-H19 0°; hydrogen bond O11-H···N12 1.99 Å	0.000
2	C1-O2-C3-O4 0°; O2-C3-C5-C6 -1°; C7-C8-C9-O10 0°; C8-C9-O11-H19 0°; hydrogen bond O11-H···N12 2.00 Å	0.071
3	C1-O2-C3-O4 0°; O2-C3-C5-C6 -179°; C7-C8-C9-O10 0°; C8-C9-O11-H19 -180°	0.157
4	C1-O2-C3-O4 0°; O2-C3-C5-C6 179°; C7-C8-C9-O10 180°; C8-C9-O11-H19 -180°	0.231